Calculated enthalpies of isomers (gas phase, 298.15 K)

C6H6N4O4S2 (±3 kJ/mol):

| isomer | relative enthalpy (kJ/mol) |
| --- | --- |
| CS(=O)(=O)c1nnoc1[C@H](O)c1cnsn1 | 0 |
| C#Cc1nnc(S(N)(=O)=O)c(S(C)(=O)=O)n1 | 155 |

C14H16 (±1 kJ/mol):

| isomer | relative enthalpy (kJ/mol) |
| --- | --- |
| C#C[C@H]1CC[C@@H](Cc2ccccc2)C1 | 0 |
| C#C[C@H]1CC[C@H](Cc2ccccc2)C1 | 1 |

C13H17NO (±1 kJ/mol):

| isomer | relative enthalpy (kJ/mol) |
| --- | --- |
| C=C(C)CN(C)/C=C/Oc1ccccc1 | 0 |
| C=C(C)CN(C)/C=C\Oc1ccccc1 | 0 |